A relaxed molecule: calculated positions (Å); atoms in the order of the SMILES, hydrogens last

COC(=O)CC(=O)C[Si](C)(C)C:

Bonds of each atom but hydrogen, with their lengths:
C1: O2 1.433, H13 1.086, H14 1.087, H15 1.083
O2: C1 1.433, C3 1.339
C3: O2 1.339, O4 1.206, C5 1.505
O4: C3 1.206
C5: C3 1.505, C6 1.531, H16 1.085, H17 1.091
C6: C5 1.531, O7 1.212, C8 1.494
O7: C6 1.212
C8: C6 1.494, Si9 1.899, H18 1.091, H19 1.089
Si9: C8 1.899, C10 1.867, C11 1.863, C12 1.864
C10: Si9 1.867, H20 1.092, H21 1.091, H22 1.091
C11: Si9 1.863, H23 1.089, H24 1.091, H25 1.090
C12: Si9 1.864, H26 1.091, H27 1.091, H28 1.092

Angles: C1–O2–C3 115°, O2–C3–O4 124°, O2–C3–C5 111°, O4–C3–C5 125°, C3–C5–C6 114°, C5–C6–O7 119°, C5–C6–C8 118°, O7–C6–C8 123°, C6–C8–Si9 113°, C8–Si9–C10 110°, C8–Si9–C11 109°, C8–Si9–C12 107°, C10–Si9–C11 110°, C10–Si9–C12 110°, C11–Si9–C12 111°

Positions:
C1 3.044 2.092 0.280
O2 1.768 2.211 0.921
C3 0.720 2.191 0.088
O4 0.819 2.070 -1.108
C5 -0.577 2.328 0.840
C6 -1.388 1.032 0.925
O7 -1.837 0.689 1.997
C8 -1.623 0.256 -0.330
Si9 -0.712 -1.410 -0.336
C10 1.112 -1.148 -0.035
C11 -1.435 -2.484 1.003
C12 -0.974 -2.169 -2.018
H13 3.165 2.875 -0.463
H14 3.134 1.122 -0.202
H15 3.776 2.195 1.072
H16 -0.405 2.682 1.851
H17 -1.188 3.046 0.290
H18 -2.684 0.006 -0.373
H19 -1.344 0.826 -1.215
H20 1.298 -0.637 0.912
H21 1.628 -2.109 0.002
H22 1.554 -0.555 -0.837
H23 -1.361 -1.992 1.972
H24 -0.913 -3.441 1.056
H25 -2.490 -2.686 0.815
H26 -0.489 -3.144 -2.082
H27 -0.560 -1.536 -2.804
H28 -2.036 -2.313 -2.227